# Bond dissociation enthalpies, computed (isolated molecules, 298.15 K, ±0.6 kcal/mol)

## CC(=O)NC1CC(OC(C)=O)CCC1=O

| bond | radicals formed | bond dissociation enthalpy (kcal/mol) |
| --- | --- | --- |
| C-H | CC(=O)N[C]1CC(OC(C)=O)CCC1=O + hydrogen atom ([H]) | 81.3 |
| C-C | methyl radical ([CH3]) + CC(=O)OC1CCC(=O)C(N[C]=O)C1 | 89.2 |
| C-O | CC(=O)NC1C[CH]CCC1=O + CC([O])=O | 90.3 |
| C-N | CC([NH])=O + CC(=O)OC1C[CH]C(=O)CC1 | 90.5 |
| C-H | CC(=O)NC1CC(OC(C)=O)C[CH]C1=O + hydrogen atom ([H]) | 93.1 |
| C-C | CC(=O)NC1CC(O[C]=O)CCC1=O + methyl radical ([CH3]) | 94.7 |
| C-N | acetyl radical (C[C]=O) + CC(=O)OC1CCC(=O)C([NH])C1 | 98.3 |
| C-H | [CH2]C(=O)NC1CC(OC(C)=O)CCC1=O + hydrogen atom ([H]) | 98.5 |
| C-H | [CH2]C(=O)OC1CCC(=O)C(NC(C)=O)C1 + hydrogen atom ([H]) | 98.6 |
| C-H | CC(=O)NC1CC(OC(C)=O)[CH]CC1=O + hydrogen atom ([H]) | 100.0 |
| C-H | CC(=O)NC1C[C](OC(C)=O)CCC1=O + hydrogen atom ([H]) | 100.5 |
| C-H | CC(=O)NC1[CH]C(OC(C)=O)CCC1=O + hydrogen atom ([H]) | 101.3 |
| C-O | CC(=O)NC1CC([O])CCC1=O + acetyl radical (C[C]=O) | 101.5 |
| N-H | CC(=O)[N]C1CC(OC(C)=O)CCC1=O + hydrogen atom ([H]) | 109.3 |

## CC(=O)NC1CC(c2ccccc2)CCC1=O

| bond | radicals formed | bond dissociation enthalpy (kcal/mol) |
| --- | --- | --- |
| C-H | CC(=O)N[C]1CC(c2ccccc2)CCC1=O + hydrogen atom ([H]) | 81.4 |
| C-H | CC(=O)NC1C[C](c2ccccc2)CCC1=O + hydrogen atom ([H]) | 87.8 |
| C-C | methyl radical ([CH3]) + O=[C]NC1CC(c2ccccc2)CCC1=O | 89.1 |
| C-N | CC([NH])=O + O=C1[CH]CC(c2ccccc2)CC1 | 90.5 |
| C-H | CC(=O)NC1CC(c2ccccc2)C[CH]C1=O + hydrogen atom ([H]) | 92.8 |
| C-H | [CH2]C(=O)NC1CC(c2ccccc2)CCC1=O + hydrogen atom ([H]) | 98.3 |
| C-N | acetyl radical (C[C]=O) + [NH]C1CC(c2ccccc2)CCC1=O | 98.6 |
| C-H | CC(=O)NC1CC(c2ccccc2)[CH]CC1=O + hydrogen atom ([H]) | 98.8 |
| C-H | CC(=O)NC1[CH]C(c2ccccc2)CCC1=O + hydrogen atom ([H]) | 100.3 |
| C-C | CC(=O)NC1C[CH]CCC1=O + phenyl radical ([c]1ccccc1) | 102.0 |
| N-H | CC(=O)[N]C1CC(c2ccccc2)CCC1=O + hydrogen atom ([H]) | 109.3 |
| C-H | CC(=O)NC1CC(c2c[c]ccc2)CCC1=O + hydrogen atom ([H]) | 112.6 |
| C-H | CC(=O)NC1CC(c2[c]cccc2)CCC1=O + hydrogen atom ([H]) | 112.6 |
| C-H | CC(=O)NC1CC(c2cc[c]cc2)CCC1=O + hydrogen atom ([H]) | 113.0 |

## CC(=O)NC1CCC(=O)C(C(=O)O)C1

| bond | radicals formed | bond dissociation enthalpy (kcal/mol) |
| --- | --- | --- |
| C-C | CC(=O)NC1C[CH]C(=O)CC1 + O=[C]O | 82.4 |
| C-H | CC(=O)NC1CCC(=O)[C](C(=O)O)C1 + hydrogen atom ([H]) | 86.8 |
| C-C | methyl radical ([CH3]) + O=[C]NC1CCC(=O)C(C(=O)O)C1 | 88.9 |
| C-H | CC(=O)NC1C[CH]C(=O)C(C(=O)O)C1 + hydrogen atom ([H]) | 91.6 |
| C-H | CC(=O)N[C]1CCC(=O)C(C(=O)O)C1 + hydrogen atom ([H]) | 94.9 |
| C-N | CC([NH])=O + O=C(O)C1C[CH]CCC1=O | 95.9 |
| C-N | acetyl radical (C[C]=O) + [NH]C1CCC(=O)C(C(=O)O)C1 | 97.1 |
| C-H | [CH2]C(=O)NC1CCC(=O)C(C(=O)O)C1 + hydrogen atom ([H]) | 98.7 |
| C-H | CC(=O)NC1[CH]C(C(=O)O)C(=O)CC1 + hydrogen atom ([H]) | 100.0 |
| C-H | CC(=O)NC1[CH]CC(=O)C(C(=O)O)C1 + hydrogen atom ([H]) | 100.4 |
| N-H | CC(=O)[N]C1CCC(=O)C(C(=O)O)C1 + hydrogen atom ([H]) | 107.9 |
| C-O | CC(=O)NC1CCC(=O)C([C]=O)C1 + hydroxyl radical ([OH]) | 109.6 |
| O-H | CC(=O)NC1CCC(=O)C(C([O])=O)C1 + hydrogen atom ([H]) | 111.0 |

## CC(=O)NC1CCC(=O)C(C(C)(C)C)C1

| bond | radicals formed | bond dissociation enthalpy (kcal/mol) |
| --- | --- | --- |
| C-C | CC(=O)NC1C[CH]C(=O)CC1 + tert-butyl radical (C[C](C)C) | 75.8 |
| C-C | C[C](C)C1CC(NC(C)=O)CCC1=O + methyl radical ([CH3]) | 85.0 |
| C-C | methyl radical ([CH3]) + CC(C)(C)C1CC(N[C]=O)CCC1=O | 88.6 |
| C-H | CC(=O)NC1CCC(=O)[C](C(C)(C)C)C1 + hydrogen atom ([H]) | 89.1 |
| C-H | CC(=O)NC1C[CH]C(=O)C(C(C)(C)C)C1 + hydrogen atom ([H]) | 92.5 |
| C-H | CC(=O)N[C]1CCC(=O)C(C(C)(C)C)C1 + hydrogen atom ([H]) | 95.4 |
| C-N | CC([NH])=O + CC(C)(C)C1C[CH]CCC1=O | 96.4 |
| C-N | acetyl radical (C[C]=O) + CC(C)(C)C1CC([NH])CCC1=O | 97.0 |
| C-H | [CH2]C(=O)NC1CCC(=O)C(C(C)(C)C)C1 + hydrogen atom ([H]) | 98.6 |
| C-H | CC(=O)NC1[CH]C(C(C)(C)C)C(=O)CC1 + hydrogen atom ([H]) | 99.1 |
| C-H | CC(=O)NC1[CH]CC(=O)C(C(C)(C)C)C1 + hydrogen atom ([H]) | 99.1 |
| C-H | [CH2]C(C)(C)C1CC(NC(C)=O)CCC1=O + hydrogen atom ([H]) | 101.7 |
| N-H | CC(=O)[N]C1CCC(=O)C(C(C)(C)C)C1 + hydrogen atom ([H]) | 107.5 |

## CC(=O)NC1CCC(=O)C(C(C)=O)C1

| bond | radicals formed | bond dissociation enthalpy (kcal/mol) |
| --- | --- | --- |
| C-C | CC(=O)NC1C[CH]C(=O)CC1 + acetyl radical (C[C]=O) | 74.6 |
| C-C | CC(=O)NC1CCC(=O)C([C]=O)C1 + methyl radical ([CH3]) | 86.2 |
| C-H | CC(=O)NC1CCC(=O)[C](C(C)=O)C1 + hydrogen atom ([H]) | 88.2 |
| C-H | CC(=O)NC1C[CH]C(=O)C(C(C)=O)C1 + hydrogen atom ([H]) | 88.8 |
| C-C | methyl radical ([CH3]) + CC(=O)C1CC(N[C]=O)CCC1=O | 89.0 |
| C-H | CC(=O)N[C]1CCC(=O)C(C(C)=O)C1 + hydrogen atom ([H]) | 95.0 |
| C-H | [CH2]C(=O)C1CC(NC(C)=O)CCC1=O + hydrogen atom ([H]) | 96.3 |
| C-N | CC([NH])=O + CC(=O)C1C[CH]CCC1=O | 96.7 |
| C-H | CC(=O)NC1[CH]C(C(C)=O)C(=O)CC1 + hydrogen atom ([H]) | 97.6 |
| C-N | acetyl radical (C[C]=O) + CC(=O)C1CC([NH])CCC1=O | 98.0 |
| C-H | [CH2]C(=O)NC1CCC(=O)C(C(C)=O)C1 + hydrogen atom ([H]) | 98.9 |
| C-H | CC(=O)NC1[CH]CC(=O)C(C(C)=O)C1 + hydrogen atom ([H]) | 99.9 |
| N-H | CC(=O)[N]C1CCC(=O)C(C(C)=O)C1 + hydrogen atom ([H]) | 107.9 |

## CC(=O)NC1CCC(=O)C(C(C)C)C1

| bond | radicals formed | bond dissociation enthalpy (kcal/mol) |
| --- | --- | --- |
| C-C | CC(=O)NC1C[CH]C(=O)CC1 + isopropyl radical (C[CH]C) | 78.6 |
| C-C | C[CH]C1CC(NC(C)=O)CCC1=O + methyl radical ([CH3]) | 87.4 |
| C-H | CC(=O)NC1CCC(=O)[C](C(C)C)C1 + hydrogen atom ([H]) | 87.5 |
| C-C | methyl radical ([CH3]) + CC(C)C1CC(N[C]=O)CCC1=O | 88.5 |
| C-H | CC(=O)NC1C[CH]C(=O)C(C(C)C)C1 + hydrogen atom ([H]) | 92.1 |
| C-H | CC(=O)N[C]1CCC(=O)C(C(C)C)C1 + hydrogen atom ([H]) | 95.2 |
| C-N | CC([NH])=O + CC(C)C1C[CH]CCC1=O | 96.1 |
| C-H | C[C](C)C1CC(NC(C)=O)CCC1=O + hydrogen atom ([H]) | 96.4 |
| C-N | acetyl radical (C[C]=O) + CC(C)C1CC([NH])CCC1=O | 96.9 |
| C-H | [CH2]C(=O)NC1CCC(=O)C(C(C)C)C1 + hydrogen atom ([H]) | 98.5 |
| C-H | CC(=O)NC1[CH]CC(=O)C(C(C)C)C1 + hydrogen atom ([H]) | 99.0 |
| C-H | CC(=O)NC1[CH]C(C(C)C)C(=O)CC1 + hydrogen atom ([H]) | 99.1 |
| C-H | [CH2]C(C)C1CC(NC(C)=O)CCC1=O + hydrogen atom ([H]) | 101.3 |
| N-H | CC(=O)[N]C1CCC(=O)C(C(C)C)C1 + hydrogen atom ([H]) | 107.4 |